Conformers, calculated (gas phase, atoms numbered as in the SMILES, hydrogens last, ±0.1 kcal/mol):

CC(=O)N[C@H](C)O[C@H]1[C@@H](CSc2cnccn2)CC[C@@H]1Cl

conformer: shape, ΔE (kcal/mol)
- 1: C1-C2-N4-C5 -171°; C2-N4-C5-C6 -140°; N4-C5-O7-C8 -62°; C5-O7-C8-C9 161°; C8-C9-C10-S11 -59°; hydrogen bond N4-H···N17 2.13 Å, 0.00
- 2: C1-C2-N4-C5 -175°; C2-N4-C5-C6 -138°; N4-C5-O7-C8 -55°; C5-O7-C8-C9 98°; C8-C9-C10-S11 -173°; hydrogen bond N4-H···N17 2.17 Å, 0.07
- 3: C1-C2-N4-C5 -177°; C2-N4-C5-C6 -155°; N4-C5-O7-C8 -90°; C5-O7-C8-C9 114°; C8-C9-C10-S11 173°, 1.13
- 4: C1-C2-N4-C5 -180°; C2-N4-C5-C6 -135°; N4-C5-O7-C8 -73°; C5-O7-C8-C9 157°; C8-C9-C10-S11 -175°, 1.48

CCC[C@H](C)[C@H]1CCC[C@](S)(/C(=N/O)NC(C)=O)S1

- 1: C1-C2-C3-C4 -57°; C2-C3-C4-C5 -59°; C3-C4-C6-C7 173°; C9-C10-S11-H38 -178°; C9-C10-C12-N13 11°; C4 on C6 equatorial; S11 on C10 equatorial; C12 on C10 axial; hydrogen bond O14-H···O18 1.67 Å, 0.00
- 2: C1-C2-C3-C4 -59°; C2-C3-C4-C5 -58°; C3-C4-C6-C7 75°; C9-C10-S11-H38 -63°; C9-C10-C12-N13 14°; C4 on C6 equatorial; S11 on C10 equatorial; C12 on C10 axial, 1.82
- 3: C1-C2-C3-C4 -175°; C2-C3-C4-C5 -61°; C3-C4-C6-C7 75°; C9-C10-S11-H38 146°; C9-C10-C12-N13 -121°; C4 on C6 equatorial; S11 on C10 equatorial; C12 on C10 axial, 2.55
- 4: C1-C2-C3-C4 174°; C2-C3-C4-C5 -178°; C3-C4-C6-C7 153°; C9-C10-S11-H38 167°; C9-C10-C12-N13 3°, 5.36

CCC[C@H](C)[C@H]1CCC[C@@](S)(/C(=N/O)NC(C)=O)S1

- 1: C1-C2-C3-C4 -61°; C2-C3-C4-C5 -61°; C3-C4-C6-C7 -65°; C9-C10-S11-H38 -178°; C9-C10-C12-N13 -2°; C4 on C6 equatorial; S11 on C10 axial; C12 on C10 equatorial, 0.00
- 2: C1-C2-C3-C4 -59°; C2-C3-C4-C5 -57°; C3-C4-C6-C7 78°; C9-C10-S11-H38 -72°; C9-C10-C12-N13 -17°; hydrogen bond O14-H···O18 1.67 Å, 0.73
- 3: C1-C2-C3-C4 -175°; C2-C3-C4-C5 69°; C3-C4-C6-C7 93°; C9-C10-S11-H38 53°; C9-C10-C12-N13 -4°; C4 on C6 equatorial; S11 on C10 axial; C12 on C10 equatorial, 0.79
- 4: C1-C2-C3-C4 -177°; C2-C3-C4-C5 -67°; C3-C4-C6-C7 -66°; C9-C10-S11-H38 153°; C9-C10-C12-N13 -124°; C4 on C6 equatorial; S11 on C10 axial; C12 on C10 equatorial; hydrogen bond O14-H···O18 1.68 Å, 0.87
- 5: C1-C2-C3-C4 -176°; C2-C3-C4-C5 -64°; C3-C4-C6-C7 -58°; C9-C10-S11-H38 91°; C9-C10-C12-N13 -15°, 1.95

CCC[C@H](C)[C@H]1CCC[C@@](S)(/C(=N\O)NC(C)=O)S1

- 1: C1-C2-C3-C4 -180°; C2-C3-C4-C5 65°; C3-C4-C6-C7 -173°; C9-C10-S11-H38 -169°; C9-C10-C12-N13 -35°, 0.00
- 2: C1-C2-C3-C4 -176°; C2-C3-C4-C5 -65°; C3-C4-C6-C7 72°; C9-C10-S11-H38 59°; C9-C10-C12-N13 -57°; C4 on C6 equatorial; S11 on C10 axial; C12 on C10 equatorial, 0.04
- 3: C1-C2-C3-C4 178°; C2-C3-C4-C5 34°; C3-C4-C6-C7 -61°; C9-C10-S11-H38 75°; C9-C10-C12-N13 -52°, 0.35
- 4: C1-C2-C3-C4 85°; C2-C3-C4-C5 60°; C3-C4-C6-C7 -178°; C9-C10-S11-H38 56°; C9-C10-C12-N13 -8°; C4 on C6 equatorial; S11 on C10 axial; C12 on C10 equatorial, 1.11
- 5: C1-C2-C3-C4 61°; C2-C3-C4-C5 -98°; C3-C4-C6-C7 70°; C9-C10-S11-H38 -70°; C9-C10-C12-N13 -45°, 2.16